## Bond dissociation enthalpy by substituent (calculated, isolated molecules, 298.15 K, ±0.02 eV)

| substituent | molecule | product | bond dissociation enthalpy (eV) |
| --- | --- | --- | --- |
| 4-methoxyphenyl | COc1ccc(C(Cl)CCc2ccccc2)cc1 | COc1ccc([CH]Cl)cc1 + [CH2]Cc1ccccc1 | 3.414 |
| propynyl | CC#CC(Cl)CCc1ccccc1 | CC#C[CH]Cl + [CH2]Cc1ccccc1 | 3.435 |
| methyl | CC(Cl)CCc1ccccc1 | C[CH]Cl + [CH2]Cc1ccccc1 | 3.887 |
| H | ClCCCc1ccccc1 | [CH2]Cl + [CH2]Cc1ccccc1 | 3.907 |
| fluoromethyl | FCC(Cl)CCc1ccccc1 | FC[CH]Cl + [CH2]Cc1ccccc1 | 3.929 |
| acetoxy | CC(=O)OC(Cl)CCc1ccccc1 | CC(=O)O[CH]Cl + [CH2]Cc1ccccc1 | 4.012 |

| substituent | molecule | product | bond dissociation enthalpy (eV) |
| --- | --- | --- | --- |
| acetamido | CC(=O)NCC#CS(C)(=O)=O | [CH2]NC(C)=O + [C]#CS(C)(=O)=O | 5.129 |
| chloro | CS(=O)(=O)C#CCCl | [C]#CS(C)(=O)=O + [CH2]Cl | 5.241 |
| difluoromethyl | CS(=O)(=O)C#CCC(F)F | [C]#CS(C)(=O)=O + [CH2]C(F)F | 5.518 |
| H | CC#CS(C)(=O)=O | [CH3] + [C]#CS(C)(=O)=O | 5.577 |
| isopropyl | CC(C)CC#CS(C)(=O)=O | [CH2]C(C)C + [C]#CS(C)(=O)=O | 5.582 |
| trimethylsilyl | C[Si](C)(C)CC#CS(C)(=O)=O | [CH2][Si](C)(C)C + [C]#CS(C)(=O)=O | 5.617 |